## Computed bond dissociation enthalpies of CSc1csc(C=O)n1 (isolated molecules, 298.15 K, machine-learned potential, ±0.5 kcal/mol)

bond	radicals formed	bond dissociation enthalpy (kcal/mol)
C-S	methyl radical, [CH3] + O=Cc1nc([S])cs1	68.7
C-S	C[S] + O=Cc1n[c]cs1	88.6
C-C	CSc1cs[c]n1 + formyl radical, [CH]=O	97.3
C-H	[CH2]Sc1csc(C=O)n1 + hydrogen atom, [H]	95.1
C-H	CSc1[c]sc(C=O)n1 + hydrogen atom, [H]	118.5
C-H	CSc1csc([C]=O)n1 + hydrogen atom, [H]	92.5